# Computed geometry (isolated molecules, Å, at the energy minimum)

32
C14H16N2
C -2.531 1.086 0.795
H 1.189 2.023 -0.048
N 3.143 1.153 0.197
H 2.160 0.854 2.618
C -2.529 -0.674 -0.859
C 2.070 1.688 1.926
N 0.998 0.002 0.188
C -1.127 -2.419 -2.547
H 1.049 -2.068 0.485
H 4.326 1.839 1.880
C -2.538 -2.387 -2.575
C -0.413 0.110 0.116
H -4.301 -1.480 -1.785
H 0.649 -1.611 -1.679
C 3.426 2.078 1.317
C -3.220 -1.527 -1.755
H -3.058 1.800 1.412
C 1.704 1.220 0.489
C 1.459 -1.166 0.932
C -1.112 -0.736 -0.802
H 2.544 -1.202 0.879
H 1.464 2.476 2.365
H -0.593 -3.077 -3.218
C -1.124 1.002 0.887
H 3.408 1.467 -0.728
H 1.146 -1.137 1.982
H -0.603 1.637 1.590
C -0.431 -1.611 -1.684
H -3.077 -3.032 -3.254
C -3.223 0.256 -0.044
H 3.449 3.130 1.024
H -4.302 0.303 -0.105

Structure: CN(c1cccc2ccccc12)[C@H]1CCN1

34
C14H16N4
H 2.924 -0.602 1.000
H -2.114 4.528 -1.056
C -0.813 -3.316 0.377
C -0.676 3.055 -0.395
C 0.172 -1.217 0.068
C 0.241 -3.493 -0.674
H 2.142 0.244 2.347
H 1.986 -2.418 -0.093
H -1.549 -2.469 -1.562
C 1.994 -0.506 1.571
H 0.732 -4.445 -0.808
N -0.604 -2.033 0.998
H 1.773 -1.458 2.049
N 0.852 -0.143 0.763
C -2.843 1.511 -0.123
H 0.346 4.926 -0.763
H 1.350 -1.868 -1.647
C 1.799 2.035 0.311
C -0.574 1.709 0.020
H -1.096 -4.122 1.037
H -3.731 0.909 0.014
H -1.466 -1.547 1.215
C 0.456 3.897 -0.451
H 2.779 1.665 0.574
C -1.978 3.511 -0.705
N -3.054 2.770 -0.585
C 1.073 -2.234 -0.658
H -1.691 -4.279 -1.421
C 1.669 3.383 -0.077
H -0.464 -0.739 -0.673
C 0.719 1.164 0.343
C -1.211 -3.375 -1.078
H 2.552 4.006 -0.092
N -1.696 0.950 0.173

Structure: CN(c1cccc2cncnc12)[C@H]1C[C@@H]2C[C@@H]2N1